Distorted molecules: calculated positions (Å), displacements from the relaxed shape (Å), forces (eV/Å, ±0.009) and work on the way back, half of force times distance (eV); atoms in the order of the SMILES, hydrogens last

CC(=O)O[C@@H]1CC[C@H](C2CCC2)C1

C1: at (0.389, -2.922, 2.641); moved by (0.007, 0.012, -0.015); force (1.295, -0.647, 0.091); work (0.000)
C2: at (-0.245, -1.583, 2.679); moved by (0.024, 0.000, -0.017); force (-1.373, 0.464, 0.354); work (0.019)
O3: at (-1.191, -1.274, 3.388); moved by (-0.027, -0.011, -0.048); force (0.969, -0.300, -0.476); work (0.000)
O4: at (0.288, -0.759, 1.776); moved by (0.010, 0.000, -0.010); force (-0.016, 0.319, 0.023); work (0.000)
C5: at (-0.302, 0.562, 1.740); moved by (-0.019, -0.014, -0.010); force (1.174, 1.088, 0.241); work (0.020)
C6: at (-1.653, 0.598, 1.072); moved by (0.012, 0.013, -0.001); force (-0.312, -0.883, -1.014); work (0.007)
C7: at (-1.510, 1.579, -0.125); moved by (0.029, 0.022, -0.016); force (-1.247, -0.369, 0.416); work (0.025)
C8: at (-0.069, 1.480, -0.525); moved by (-0.011, -0.014, -0.028); force (0.609, 0.189, 0.395); work (0.010)
C9: at (0.237, 0.263, -1.361); moved by (-0.018, -0.019, -0.008); force (0.812, 0.562, 0.313); work (0.014)
C10: at (-0.255, 0.231, -2.791); moved by (0.018, -0.023, 0.015); force (-0.743, 0.714, -1.103); work (0.023)
C11: at (1.082, -0.439, -3.178); moved by (0.027, -0.025, 0.048); force (-0.681, 0.304, -2.991); work (0.085)
C12: at (1.679, 0.116, -1.957); moved by (-0.005, -0.011, -0.035); force (1.187, 1.371, 2.201); work (0.049)
C13: at (0.616, 1.441, 0.826); moved by (-0.013, 0.007, -0.045); force (0.980, -0.629, 1.526); work (0.043)
H14: at (1.513, -2.839, 2.789); moved by (0.056, -0.006, 0.001); force (-1.429, -0.130, -0.165); work (0.040)
H15: at (-0.068, -3.530, 3.419); moved by (-0.031, 0.031, -0.016); force (0.224, -0.005, -0.048); work (0.003)
H16: at (0.214, -3.404, 1.665); moved by (0.003, -0.015, -0.017); force (0.107, 0.307, 0.359); work (0.005)
H17: at (-0.321, 0.969, 2.773); moved by (0.008, 0.040, -0.004); force (-0.003, -0.475, -0.595); work (0.008)
H18: at (-2.432, 0.887, 1.745); moved by (0.021, 0.028, -0.024); force (-0.445, 0.121, 0.385); work (0.008)
H19: at (-1.890, -0.431, 0.725); moved by (-0.006, -0.007, 0.002); force (0.062, 0.657, 0.139); work (0.002)
H20: at (-2.178, 1.297, -0.950); moved by (0.024, -0.004, -0.015); force (0.003, 0.271, 0.246); work (0.002)
H21: at (-1.783, 2.583, 0.251); moved by (0.005, 0.013, 0.040); force (0.236, -0.309, -0.449); work (0.010)
H22: at (0.244, 2.353, -1.065); moved by (-0.004, -0.032, -0.014); force (0.192, 0.510, -0.462); work (0.005)
H23: at (-0.033, -0.629, -0.821); moved by (-0.003, 0.008, 0.014); force (-0.067, -0.480, 0.112); work (0.001)
H24: at (-0.337, 1.276, -3.206); moved by (0.011, 0.008, -0.004); force (0.170, -0.966, 0.367); work (0.004)
H25: at (-1.188, -0.290, -3.013); moved by (0.014, -0.014, -0.004); force (0.073, 0.000, -0.005); work (-0.001)
H26: at (0.976, -1.514, -3.185); moved by (0.003, -0.016, 0.018); force (0.117, -0.278, 0.107); work (-0.003)
H27: at (1.510, -0.108, -4.160); moved by (0.010, 0.003, 0.010); force (-0.267, -0.466, 0.814); work (-0.002)
H28: at (2.152, 1.136, -2.113); moved by (0.013, 0.029, -0.031); force (-0.605, -1.116, 0.125); work (0.022)
H29: at (2.383, -0.502, -1.394); moved by (-0.003, 0.008, -0.006); force (-0.016, 0.124, -0.091); work (-0.001)
H30: at (1.655, 1.032, 0.863); moved by (0.015, 0.003, 0.026); force (-0.739, 0.201, -0.346); work (0.010)
H31: at (0.699, 2.426, 1.317); moved by (0.015, -0.010, 0.019); force (-0.266, -0.153, -0.470); work (0.006)

Sum of the work: 0.416 eV. Energy above the relaxed shape: 0.413 eV

O=C1C[C@@H](Oc2ccccc2)C(=O)N1

O1: at (1.541, -2.736, -3.727); moved by (-0.020, -0.002, -0.005); force (0.291, 0.188, 0.730); work (0.005)
C2: at (1.308, -2.179, -2.679); moved by (0.021, 0.006, 0.010); force (-1.438, 0.278, -0.821); work (0.018)
C3: at (0.223, -1.097, -2.452); moved by (-0.027, 0.013, -0.004); force (0.825, -0.353, 0.383); work (0.014)
C4: at (0.508, -0.619, -1.015); moved by (-0.002, -0.014, 0.018); force (-0.520, 1.240, -0.279); work (0.011)
O5: at (-0.717, -0.432, -0.315); moved by (-0.014, 0.033, 0.025); force (0.409, -0.679, -0.657); work (0.022)
C6: at (-0.780, 0.546, 0.638); moved by (0.008, 0.047, -0.001); force (0.034, -1.114, -0.706); work (0.026)
C7: at (-2.048, 1.013, 0.892); moved by (0.023, 0.041, -0.007); force (-1.601, -0.003, 0.061); work (0.019)
C8: at (-2.265, 1.957, 1.883); moved by (-0.005, 0.014, 0.011); force (0.730, 0.017, -0.282); work (0.003)
C9: at (-1.157, 2.452, 2.590); moved by (0.016, 0.003, 0.010); force (-0.587, -0.484, -0.703); work (0.009)
C10: at (0.103, 1.959, 2.301); moved by (0.004, -0.004, -0.015); force (-1.245, -0.560, -0.706); work (-0.004)
C11: at (0.311, 0.961, 1.337); moved by (0.008, -0.019, -0.013); force (0.874, 1.093, 1.128); work (0.014)
C12: at (1.446, -1.670, -0.403); moved by (0.014, -0.001, 0.016); force (-1.262, 0.770, -1.959); work (0.025)
O13: at (1.753, -1.781, 0.727); moved by (0.013, 0.015, -0.010); force (0.714, -0.342, 2.243); work (0.009)
N14: at (1.871, -2.441, -1.451); moved by (-0.007, 0.017, 0.011); force (1.660, -1.785, -0.230); work (0.022)
H15: at (0.284, -0.347, -3.243); moved by (-0.019, -0.001, -0.027); force (0.055, 0.022, 0.309); work (0.005)
H16: at (-0.771, -1.544, -2.493); moved by (-0.035, 0.030, -0.005); force (0.127, -0.178, 0.012); work (0.005)
H17: at (1.042, 0.353, -1.024); moved by (-0.015, 0.011, 0.017); force (-0.056, -0.503, -0.027); work (0.003)
H18: at (-2.904, 0.576, 0.347); moved by (-0.004, 0.002, 0.017); force (0.699, 0.348, 0.220); work (-0.001)
H19: at (-3.258, 2.337, 2.035); moved by (-0.001, 0.028, -0.034); force (-0.148, 0.035, 0.230); work (0.003)
H20: at (-1.318, 3.196, 3.332); moved by (0.002, -0.012, -0.002); force (0.121, 0.447, 0.471); work (0.003)
H21: at (0.905, 2.336, 2.834); moved by (-0.043, 0.001, -0.038); force (1.565, 0.555, 0.949); work (0.051)
H22: at (1.311, 0.546, 1.237); moved by (0.023, -0.019, 0.039); force (-0.390, -0.004, -0.204); work (0.008)
H23: at (2.561, -3.211, -1.324); moved by (0.010, -0.013, 0.013); force (-0.856, 1.015, -0.163); work (0.012)

Sum of the work: 0.283 eV. Energy above the relaxed shape: 0.282 eV

CC(=O)[C@@H](C=O)Cc1cccs1

C1: at (0.115, 0.695, -2.158); moved by (-0.027, -0.046, -0.028); force (-0.428, 3.896, 4.162); work (0.142)
C2: at (1.118, 0.355, -1.040); moved by (-0.043, -0.078, 0.035); force (6.340, 5.843, -1.374); work (0.388)
O3: at (2.019, 1.376, -0.792); moved by (0.052, 0.132, -0.118); force (-4.395, -5.485, -0.523); work (0.445)
C4: at (1.253, -0.984, -0.304); moved by (0.115, -0.015, 0.172); force (-1.932, -1.369, -8.645); work (0.844)
C5: at (2.737, -1.696, -0.370); moved by (0.213, -0.124, 0.155); force (-6.807, -9.120, -4.148); work (0.481)
O6: at (2.844, -3.005, -0.893); moved by (0.109, -0.291, -0.043); force (-0.213, 8.228, 3.651); work (1.287)
C7: at (0.540, -0.765, 0.856); moved by (-0.164, 0.097, -0.147); force (5.705, -4.067, 8.412); work (1.283)
C8: at (-0.650, -0.138, 1.211); moved by (-0.013, 0.077, 0.068); force (-2.859, -2.496, -2.489); work (0.162)
C9: at (-1.013, 1.129, 1.425); moved by (-0.104, 0.044, -0.042); force (-0.425, -4.159, -1.310); work (0.042)
C10: at (-2.288, 1.395, 1.551); moved by (0.010, 0.002, 0.137); force (-3.089, -8.510, -3.531); work (0.266)
C11: at (-3.055, 0.289, 1.074); moved by (-0.001, -0.031, 0.032); force (2.110, -0.582, 0.527); work (-0.016)
S12: at (-1.975, -1.129, 0.804); moved by (0.111, -0.064, 0.043); force (-2.369, 2.041, 0.254); work (0.191)
H13: at (-0.837, 0.393, -1.653); moved by (0.017, -0.207, 0.052); force (0.029, 0.940, -0.435); work (0.108)
H14: at (0.228, 1.940, -2.384); moved by (-0.033, 0.179, 0.098); force (-0.547, -3.852, 0.704); work (0.301)
H15: at (0.076, 0.136, -3.001); moved by (-0.165, 0.098, -0.043); force (0.764, -1.780, -2.617); work (0.094)
H16: at (0.391, -1.567, -0.983); moved by (-0.064, 0.056, 0.033); force (2.662, 0.270, 1.092); work (0.060)
H17: at (3.362, -0.951, -0.296); moved by (0.024, -0.055, -0.078); force (4.746, 3.040, 0.578); work (0.049)
H18: at (1.288, -0.262, 1.458); moved by (-0.150, -0.004, -0.080); force (0.517, 0.663, 0.741); work (0.070)
H19: at (0.853, -1.944, 1.360); moved by (0.147, -0.083, -0.079); force (-2.085, 2.775, -0.424); work (0.252)
H20: at (-0.348, 1.611, 1.837); moved by (-0.212, -0.183, 0.111); force (6.727, 5.872, 3.317); work (1.066)
H21: at (-2.682, 2.217, 1.720); moved by (0.031, -0.145, 0.075); force (-3.539, 7.544, 1.828); work (0.533)
H22: at (-4.073, 0.112, 0.853); moved by (0.051, -0.151, -0.080); force (-0.910, 0.309, 0.230); work (0.056)

Sum of the work: 8.105 eV. Energy above the relaxed shape: 8.659 eV

C=CC/C=C/O[C@@H](C=C)c1ccc(F)cc1

C1: at (-2.309, -1.766, 1.252); moved by (0.000, 0.000, 0.000); force (-0.035, -0.027, -0.006); work (0.000)
C2: at (-2.321, -1.225, 2.469); moved by (0.000, 0.000, 0.000); force (0.048, -0.109, -0.043); work (0.000)
C3: at (-1.374, -0.163, 2.959); moved by (0.000, 0.000, 0.000); force (3.161, -4.282, -2.455); work (0.000)
C4: at (-0.509, 0.412, 1.883); moved by (0.000, 0.000, 0.000); force (0.058, -0.041, -0.041); work (0.000)
C5: at (0.815, 0.259, 1.884); moved by (0.000, 0.000, 0.000); force (0.012, -0.005, 0.005); work (0.000)
O6: at (1.715, 0.698, 0.962); moved by (0.000, 0.000, 0.000); force (0.022, 0.014, -0.020); work (0.000)
C7: at (1.194, 1.352, -0.182); moved by (0.000, 0.000, 0.000); force (-0.007, -0.014, 0.029); work (0.000)
C8: at (2.339, 1.978, -0.923); moved by (0.000, 0.000, 0.000); force (0.026, 0.009, -0.015); work (0.000)
C9: at (3.614, 1.926, -0.548); moved by (0.000, 0.000, 0.000); force (-0.004, 0.026, -0.028); work (0.000)
C10: at (0.440, 0.394, -1.083); moved by (0.000, 0.000, 0.000); force (-0.029, 0.005, -0.019); work (0.000)
C11: at (-0.740, 0.785, -1.706); moved by (0.000, 0.000, 0.000); force (0.004, 0.025, 0.013); work (0.000)
C12: at (-1.422, -0.081, -2.555); moved by (0.000, 0.000, 0.000); force (0.011, -0.029, -0.002); work (0.000)
C13: at (-0.899, -1.344, -2.758); moved by (0.000, 0.000, 0.000); force (-0.013, 0.033, -0.004); work (0.000)
F14: at (-1.552, -2.193, -3.567); moved by (0.000, 0.000, 0.000); force (0.000, -0.009, -0.002); work (0.000)
C15: at (0.273, -1.766, -2.153); moved by (0.000, 0.000, 0.000); force (-0.018, -0.019, -0.017); work (0.000)
C16: at (0.943, -0.883, -1.317); moved by (0.000, 0.000, 0.000); force (0.038, 0.003, 0.027); work (0.000)
H17: at (-3.023, -2.529, 0.977); moved by (0.000, 0.000, 0.000); force (0.005, 0.016, 0.000); work (0.000)
H18: at (-1.586, -1.465, 0.503); moved by (0.000, 0.000, 0.000); force (0.007, 0.000, 0.004); work (0.000)
H19: at (-3.061, -1.563, 3.188); moved by (0.000, 0.000, 0.000); force (0.006, 0.011, -0.011); work (0.000)
H20: at (-0.752, -0.578, 3.757); moved by (0.000, 0.000, 0.000); force (0.067, -0.081, -0.049); work (0.000)
H21: at (-1.893, 0.536, 3.370); moved by (0.071, -0.096, -0.057); force (-3.341, 4.503, 2.626); work (0.410)
H22: at (-1.013, 0.916, 1.071); moved by (0.000, 0.000, 0.000); force (0.001, 0.004, -0.006); work (0.000)
H23: at (1.326, -0.269, 2.678); moved by (0.000, 0.000, 0.000); force (-0.007, 0.001, -0.008); work (0.000)
H24: at (0.506, 2.144, 0.140); moved by (0.000, 0.000, 0.000); force (0.002, 0.000, -0.008); work (0.000)
H25: at (2.054, 2.486, -1.837); moved by (0.000, 0.000, 0.000); force (0.003, -0.003, 0.010); work (0.000)
H26: at (4.380, 2.397, -1.147); moved by (0.000, 0.000, 0.000); force (-0.015, -0.015, 0.014); work (0.000)
H27: at (3.910, 1.420, 0.358); moved by (0.000, 0.000, 0.000); force (0.000, -0.010, 0.009); work (0.000)
H28: at (-1.144, 1.773, -1.520); moved by (0.000, 0.000, 0.000); force (0.003, -0.007, -0.003); work (0.000)
H29: at (-2.342, 0.205, -3.041); moved by (0.000, 0.000, 0.000); force (-0.003, -0.001, -0.004); work (0.000)
H30: at (0.642, -2.763, -2.342); moved by (0.000, 0.000, 0.000); force (0.003, 0.006, 0.006); work (0.000)
H31: at (1.859, -1.188, -0.831); moved by (0.000, 0.000, 0.000); force (-0.003, -0.004, -0.004); work (0.000)

Sum of the work: 0.410 eV. Energy above the relaxed shape: 0.356 eV